## Proton affinities of CCC1CCNS1, calculated (isolated molecules, 298.15 K, ±1.8 kJ/mol)

ion formed      atom  proton affinity (kJ/mol)
CCC1CC[NH2+]S1  N     914.1
CCC1CCN[SH+]1   S     865.2